## Geometry, computed (gas phase, Å, at the energy minimum)

### O=C(O)C[C@@H]1CS1, C4H6O2S

13
C4H6O2S
C -0.742 0.750 0.321
H 0.788 -0.487 1.171
H -1.658 0.734 -0.252
O 0.802 -2.488 -0.496
O 0.085 -0.835 -1.828
H -0.190 2.689 -0.570
C -0.114 -0.592 0.567
C 0.251 -1.280 -0.723
H 1.195 1.781 0.207
H 1.002 -2.864 -1.362
H -0.781 -1.249 1.124
C 0.126 1.929 0.128
S -0.764 1.913 1.712

Rotational constants (GHz): 6.279, 1.097, 0.991

### O=C[C@@H]1CS1, C3H4OS

9
C3H4OS
H 0.982 0.996 -1.008
C 0.485 0.041 -1.118
H 0.966 -0.665 -1.777
S -1.310 0.119 -1.229
O -0.280 -0.132 2.417
C -0.223 0.323 1.302
H -0.187 1.411 1.113
H -0.222 -1.581 0.228
C -0.210 -0.512 0.073

Rotational constants (GHz): 11.096, 2.542, 2.268

### O=[N+]([O-])[C@@H]1CS1, C2H3NO2S

9
C2H3NO2S
O -2.312 -0.524 -0.070
S 0.691 1.693 -0.010
H 1.923 -0.289 -0.854
H 1.368 -0.497 0.894
N -1.237 -0.270 0.450
C 1.223 -0.035 -0.072
O -0.969 -0.382 1.632
H -0.510 0.097 -1.495
C -0.177 0.207 -0.475

Rotational constants (GHz): 6.549, 2.092, 2.004